# Electron affinities of radicals, calculated (gas phase, 298.15 K, machine-learned potential, ±0.5 kcal/mol)

radical: anion | electron affinity (kcal/mol)
[CH2]C(=O)NC=CC(=O)OC: [CH2-]C(=O)NC=CC(=O)OC | 49.7
[CH2]S(=O)C=CC(=O)OC: [CH2-]S(=O)C=CC(=O)OC | 50.5
COC(=O)C=C[NH]: COC(=O)C=C[NH-] | 53.4
[CH2]S(=O)(=O)C=CC(=O)OC: [CH2-]S(=O)(=O)C=CC(=O)OC | 62.8
COC(=O)C=C[S]: COC(=O)C=C[S-] | 66.1
COC(=O)C=C[N]C(C)=O: COC(=O)C=C[N-]C(C)=O | 70.3